Conformers of C[C@@]1(N)CO[C@H](C#N)[C@](F)(Sc2cncc(C#N)n2)C1 (calculated, gas phase, atoms numbered as in the SMILES, hydrogens last, from a machine-learned potential, ±0.4 kJ/mol):

conformer  shape                                                                                                                                                    relative energy (kJ/mol)
1          C1-C2-N3-H24 -52°; C6-C9-S11-C12 67°; C9-S11-C12-C13 155°; C1 on C2 axial; N3 on C2 equatorial; C7 on C6 axial; F10 on C9 axial; S11 on C9 equatorial    0.00
2          C1-C2-N3-H24 52°; C6-C9-S11-C12 67°; C9-S11-C12-C13 154°; C1 on C2 axial; N3 on C2 equatorial; C7 on C6 axial; F10 on C9 axial; S11 on C9 equatorial     3.01
3          C1-C2-N3-H24 -49°; C6-C9-S11-C12 159°; C9-S11-C12-C13 -148°; C1 on C2 axial; N3 on C2 equatorial; C7 on C6 axial; F10 on C9 axial; S11 on C9 equatorial  6.28
4          C1-C2-N3-H24 176°; C6-C9-S11-C12 -70°; C9-S11-C12-C13 136°; C1 on C2 axial; N3 on C2 equatorial; C7 on C6 axial; F10 on C9 axial; S11 on C9 equatorial   6.52